Conformers of CS(=O)(=O)[C@@H]1C[C@@H](O[C@]23CCCCC[C@@H]2C3)CCO1, calculated (isolated molecules, atoms numbered as in the SMILES, hydrogens last, from a machine-learned potential, ±0.1 kcal/mol)

conformer: shape, energy above the lowest (kcal/mol)
1: C1-S2-C5-C6 -178°; C6-C7-O8-C9 -65°; C7-O8-C9-C10 -63°; S2 on C5 axial; O8 on C7 equatorial, 0.00
2: C1-S2-C5-C6 -178°; C6-C7-O8-C9 -178°; C7-O8-C9-C10 -101°; S2 on C5 axial; O8 on C7 equatorial, 0.55
3: C1-S2-C5-C6 -80°; C6-C7-O8-C9 -136°; C7-O8-C9-C10 -87°; S2 on C5 axial; O8 on C7 equatorial, 4.41
4: C1-S2-C5-C6 -67°; C6-C7-O8-C9 -132°; C7-O8-C9-C10 -83°; S2 on C5 equatorial; O8 on C7 axial, 4.60
5: C1-S2-C5-C6 -67°; C6-C7-O8-C9 -131°; C7-O8-C9-C10 -81°; S2 on C5 equatorial; O8 on C7 axial, 4.61